# Geometry (computed, isolated molecules, Å, at the energy minimum)

## CNc1ccc(C)cc1OC, C9H13NO

Rotational constants (GHz): 1.400, 0.952, 0.574

24
CNc1ccc(C)cc1OC
N -2.110 -1.023 0.399
C 1.243 0.480 0.314
H -3.840 -2.085 0.013
C 0.141 -0.247 0.721
H -2.759 -1.970 -1.390
C -1.006 0.341 -1.303
H 2.123 0.531 0.939
O 0.057 -0.950 1.890
C -3.148 -1.436 -0.516
H -3.709 -0.571 -0.870
H 0.927 -1.496 3.614
C 2.450 1.950 -1.333
H 2.294 2.411 -2.307
H 3.333 1.314 -1.400
H 2.063 -1.326 2.257
H 2.672 2.743 -0.618
C 1.183 -0.902 2.743
C 0.112 1.079 -1.708
H -1.865 -1.689 1.111
C -1.017 -0.322 -0.084
H -1.872 0.292 -1.947
C 1.241 1.162 -0.914
H 0.089 1.590 -2.661
H 1.398 0.123 3.050

## O/N=C(/CCCl)c1ccco1, C7H8ClNO2

Rotational constants (GHz): 1.401, 0.585, 0.427

19
O/N=C(/CCCl)c1ccco1
C -2.049 -0.366 -0.140
C 0.361 -0.343 0.871
H 1.511 1.544 -0.773
Cl 3.826 1.305 -0.515
C -2.453 -0.311 -1.506
H 1.986 -0.893 -0.407
N 0.183 -0.428 2.143
H -3.456 -0.328 -1.891
C -0.683 -0.320 -0.138
C -1.313 -0.234 -2.235
H 2.426 -0.540 1.270
O -0.226 -0.238 -1.429
H -1.113 -0.172 -3.289
C 1.797 -0.233 0.437
H -1.125 -0.575 3.445
H -2.674 -0.432 0.729
O -1.169 -0.498 2.490
H 2.036 1.867 0.893
C 2.134 1.196 0.044

## O/N=C(\CCCl)c1ccco1, C7H8ClNO2

Rotational constants (GHz): 1.428, 0.567, 0.419

19
O/N=C(\CCCl)c1ccco1
H -2.512 0.599 -2.690
O 0.869 0.106 1.416
C 1.158 -1.014 -1.810
C 0.709 -0.011 2.759
H -1.010 0.014 4.087
C 0.822 0.403 -1.374
H 1.610 -0.144 3.328
Cl 2.654 -1.030 -2.783
C -0.603 0.072 3.094
H -2.375 0.357 1.728
O -1.582 0.539 -2.462
N -1.627 0.452 -1.067
H 1.638 0.802 -0.776
C -1.315 0.252 1.871
C -0.444 0.394 -0.566
H 0.370 -1.428 -2.431
H 1.332 -1.660 -0.955
C -0.378 0.267 0.883
H 0.684 1.029 -2.252

## C#C[C@@H](CC=O)CCC(C)=O, C9H12O2

Rotational constants (GHz): 1.896, 0.732, 0.625

23
C#C[C@@H](CC=O)CCC(C)=O
H 0.577 2.585 -0.907
C -0.910 1.054 -0.527
C -2.636 3.079 -0.297
H 1.894 -2.558 -0.529
H 0.801 1.762 0.620
H -0.551 -1.670 -0.677
C 1.628 -2.650 0.525
H -1.048 0.396 1.521
C 1.573 0.763 -1.072
C -1.263 -0.009 0.531
H -3.322 3.884 -0.202
H 2.607 1.108 -0.906
C -1.862 2.163 -0.417
C 0.840 -1.429 0.911
H -1.133 -2.123 0.905
H 2.530 -2.720 1.125
C 0.516 1.605 -0.422
O 1.309 -0.558 1.613
C -0.570 -1.354 0.367
O 1.359 -0.211 -1.757
H -2.339 -0.169 0.477
H 1.025 -3.551 0.634
H -1.025 0.605 -1.517

## C[C@@]12CCCC[C@@H]1CO[C@@H]1NCC[C@@H]12, C12H21NO

Rotational constants (GHz): 1.189, 0.563, 0.537

35
C[C@@]12CCCC[C@@H]1CO[C@@H]1NCC[C@@H]12
H -3.211 0.445 -2.575
H 0.730 -2.932 0.339
H 1.438 -0.858 1.600
C 2.229 1.578 0.686
H -3.205 -1.961 -1.406
H -2.073 -0.809 -3.066
H 0.689 1.847 -0.757
C -0.038 0.449 0.746
H -0.413 -2.296 1.529
H 0.402 0.785 2.849
H -2.344 -1.398 0.857
H -0.979 -0.275 2.580
C -2.414 -0.208 -2.222
H -1.141 1.461 2.319
H -2.076 0.975 0.322
H 2.482 -1.609 -0.538
C 1.924 -0.675 -0.455
H 0.304 2.584 0.784
C -1.915 -1.097 -0.105
H -0.306 0.238 -2.030
H 2.742 2.530 0.546
H 2.326 1.330 1.746
C 0.077 -2.090 0.568
O -0.902 -2.046 -0.452
C -0.465 0.613 2.209
H 3.783 0.122 0.326
H 3.216 0.928 -1.119
N -2.916 -1.039 -1.114
C -1.322 0.308 -0.106
H -1.329 1.654 -1.835
C 2.887 0.492 -0.174
C 0.884 -0.802 0.655
C -1.247 0.591 -1.617
H 1.424 -0.537 -1.413
C 0.756 1.703 0.322

## C[C@@]12CCCC[C@H]1CO[C@@H]1NCC[C@@H]12, C12H21NO

Rotational constants (GHz): 1.328, 0.542, 0.483

35
C[C@@]12CCCC[C@H]1CO[C@@H]1NCC[C@@H]12
C 0.824 -1.132 -0.283
C -2.585 -0.001 1.249
H -2.929 1.458 -0.287
C -2.562 1.440 0.744
C 0.407 -1.488 -1.722
H -3.586 -0.418 1.128
O 1.984 0.892 -1.010
H 0.319 -1.362 2.373
H -1.576 -1.889 0.906
C -1.154 2.033 0.765
H -1.885 -0.945 -0.543
C -0.195 1.135 -0.007
H -0.244 -0.724 -2.141
H 1.035 -2.059 0.256
H -1.163 3.029 0.314
H 1.694 1.792 0.835
H 1.906 -2.528 -2.949
C 1.728 -1.546 -2.515
C -1.575 -0.872 0.503
N 2.769 -1.250 -1.517
H -0.586 1.061 -1.029
H 1.369 0.020 2.103
H 1.179 2.691 -0.596
C 2.168 -0.440 -0.511
H -0.269 0.266 2.680
H 3.581 -0.803 -1.919
H 2.800 -0.391 0.381
H -0.814 2.162 1.796
C 0.344 -0.333 2.011
H -0.131 -2.433 -1.756
H 1.716 -0.813 -3.324
H -2.374 -0.017 2.320
H -3.244 2.057 1.332
C 1.205 1.700 -0.143
C -0.155 -0.297 0.559